Calculated conformers (gas phase, atoms numbered as in the SMILES, hydrogens last, from a machine-learned potential, ±0.1 kcal/mol)

**OCCc1ccc2c(n1)N[C@H](C(F)(F)F)[C@@H]2Cc1cccs1**

| conformer | shape | relative energy (kcal/mol) |
| --- | --- | --- |
| 1 | H23-O1-C2-C3 -50°; O1-C2-C3-C4 71°; C2-C3-C4-C5 137°; N10-C11-C12-F13 -177°; C11-C16-C17-C18 -174°; hydrogen bond O1-H···N9 2.01 Å | 0.00 |
| 2 | H23-O1-C2-C3 50°; O1-C2-C3-C4 -71°; C2-C3-C4-C5 -133°; N10-C11-C12-F13 65°; C11-C16-C17-C18 -176°; hydrogen bond O1-H···N9 2.02 Å | 0.56 |
| 3 | H23-O1-C2-C3 -47°; O1-C2-C3-C4 71°; C2-C3-C4-C5 130°; N10-C11-C12-F13 -65°; C11-C16-C17-C18 174°; hydrogen bond O1-H···N9 2.01 Å | 1.15 |
| 4 | H23-O1-C2-C3 49°; O1-C2-C3-C4 -71°; C2-C3-C4-C5 -135°; N10-C11-C12-F13 -66°; C11-C16-C17-C18 175°; hydrogen bond O1-H···N9 2.02 Å | 1.20 |
| 5 | H23-O1-C2-C3 49°; O1-C2-C3-C4 -71°; C2-C3-C4-C5 -133°; N10-C11-C12-F13 -66°; C11-C16-C17-C18 68°; hydrogen bond O1-H···N9 2.03 Å | 1.47 |

**OC[C@H]1CCCC[C@H]1c1ccccc1**

| conformer | shape | relative energy (kcal/mol) |
| --- | --- | --- |
| 1 | H15-O1-C2-C3 65°; O1-C2-C3-C4 151°; C7-C8-C9-C10 27°; C2 on C3 axial; C9 on C8 equatorial | 0.00 |
| 2 | H15-O1-C2-C3 79°; O1-C2-C3-C4 179°; C7-C8-C9-C10 -108°; C2 on C3 equatorial; C9 on C8 axial | 1.02 |
| 3 | H15-O1-C2-C3 -179°; O1-C2-C3-C4 -66°; C7-C8-C9-C10 35°; C2 on C3 axial; C9 on C8 equatorial | 1.13 |
| 4 | H15-O1-C2-C3 -64°; O1-C2-C3-C4 -50°; C7-C8-C9-C10 -119°; C2 on C3 equatorial; C9 on C8 axial | 1.70 |

**OC[C@H]1CCCC[C@@H]1c1ccccc1**

| conformer | shape | relative energy (kcal/mol) |
| --- | --- | --- |
| 1 | H15-O1-C2-C3 -82°; O1-C2-C3-C4 -68°; C7-C8-C9-C10 114°; C2 on C3 equatorial; C9 on C8 equatorial | 0.00 |
| 2 | H15-O1-C2-C3 -33°; O1-C2-C3-C4 178°; C7-C8-C9-C10 -64°; C2 on C3 equatorial; C9 on C8 equatorial | 2.43 |
| 3 | H15-O1-C2-C3 -79°; O1-C2-C3-C4 -68°; C7-C8-C9-C10 -67° | 5.43 |
| 4 | H15-O1-C2-C3 69°; O1-C2-C3-C4 -60°; C7-C8-C9-C10 -55° | 6.33 |
| 5 | H15-O1-C2-C3 71°; O1-C2-C3-C4 54°; C7-C8-C9-C10 117° | 7.04 |